Calculated isomers (isolated molecules, 298.15 K)

C12H23OP (±0.6 kcal/mol):

isomer,relative enthalpy (kcal/mol)
CP(C)C[C@@](C)(C=O)C1CCCCC1,0.0
CP(C)[C@@H]1CCC[C@@H]2CCCC[C@H]2O1,1.2

C13H24N2O3S2 (±0.3 kcal/mol):

isomer,relative enthalpy (kcal/mol)
CN1CCCSC[C@@H]1S(=O)(=O)[C@H]1C[C@@H]2OCNC[C@@]21C,0.0
CN1CCCSC[C@@H]1S(=O)(=O)[C@@H]1C[C@@H]2OCNC[C@@]21C,1.0
CN1CCCSC[C@@H]1S(=O)(=O)[C@@H]1C[C@H]2OCNC[C@@]12C,3.4
CN1CCCSC[C@@H]1S(=O)(=O)[C@@H]1C[C@@H]2OCNC[C@]21C,15.3